Conformers, calculated (isolated molecules, atoms numbered as in the SMILES, hydrogens last, ±0.1 kcal/mol)

**ONc1nncn1/C=N\[C@@H]1CNCSC1**

| conformer | shape | ΔE (kcal/mol) |
| --- | --- | --- |
| 1 | H16-O1-N2-C3 137°; O1-N2-C3-N4 120°; C6-N7-C8-N9 43°; C8-N9-C10-C11 -109°; N9 on C10 equatorial | 0.00 |
| 2 | H16-O1-N2-C3 -126°; O1-N2-C3-N4 -122°; C6-N7-C8-N9 -117°; C8-N9-C10-C11 -122°; N9 on C10 equatorial | 0.04 |
| 3 | H16-O1-N2-C3 127°; O1-N2-C3-N4 120°; C6-N7-C8-N9 114°; C8-N9-C10-C11 -116°; N9 on C10 equatorial | 0.07 |
| 4 | H16-O1-N2-C3 57°; O1-N2-C3-N4 -106°; C6-N7-C8-N9 -23°; C8-N9-C10-C11 -143°; N9 on C10 equatorial | 0.96 |
| 5 | H16-O1-N2-C3 58°; O1-N2-C3-N4 -114°; C6-N7-C8-N9 34°; C8-N9-C10-C11 -103°; N9 on C10 equatorial | 0.98 |

**O/C=C/c1cccc(C(F)F)c1**

| conformer | shape | ΔE (kcal/mol) |
| --- | --- | --- |
| 1 | H13-O1-C2-C3 1°; C2-C3-C4-C5 18°; C7-C8-C9-F10 -32° | 0.00 |
| 2 | H13-O1-C2-C3 2°; C2-C3-C4-C5 -164°; C7-C8-C9-F10 -31° | 0.03 |
| 3 | H13-O1-C2-C3 176°; C2-C3-C4-C5 158°; C7-C8-C9-F10 -34° | 0.80 |
| 4 | H13-O1-C2-C3 175°; C2-C3-C4-C5 -21°; C7-C8-C9-F10 148° | 1.04 |

**O/C=C\c1cccc(C(F)F)c1**

| conformer | shape | ΔE (kcal/mol) |
| --- | --- | --- |
| 1 | H13-O1-C2-C3 -5°; C2-C3-C4-C5 140°; C7-C8-C9-F10 -31° | 0.00 |
| 2 | H13-O1-C2-C3 -5°; C2-C3-C4-C5 -42°; C7-C8-C9-F10 29° | 0.23 |
| 3 | H13-O1-C2-C3 -180°; C2-C3-C4-C5 1°; C7-C8-C9-F10 31° | 0.59 |
| 4 | H13-O1-C2-C3 179°; C2-C3-C4-C5 179°; C7-C8-C9-F10 16° | 0.61 |

**SC/N=C\c1ccco1**

| conformer | shape | ΔE (kcal/mol) |
| --- | --- | --- |
| 1 | H10-S1-C2-N3 60°; S1-C2-N3-C4 88°; N3-C4-C5-C6 -18° | 0.00 |
| 2 | H10-S1-C2-N3 69°; S1-C2-N3-C4 80°; N3-C4-C5-C6 -179° | 0.09 |
| 3 | H10-S1-C2-N3 -76°; S1-C2-N3-C4 90°; N3-C4-C5-C6 178° | 0.38 |
| 4 | H10-S1-C2-N3 -60°; S1-C2-N3-C4 92°; N3-C4-C5-C6 -11° | 0.40 |
| 5 | H10-S1-C2-N3 60°; S1-C2-N3-C4 175°; N3-C4-C5-C6 2° | 1.16 |